## Heats of reaction, computed (isolated molecules, 298.15 K, ±0.6 kcal/mol)

reaction: type | heat of reaction (kcal/mol) | Gibbs energy of reaction (kcal/mol)
C#CCSSCF + C ⇌ C#CC + CSSCF: exchange of groups with methane | 0.3 | -0.9
CC(=O)Oc1ncccc1CN + ClCl ⇌ CC(=O)Oc1nc(Cl)ccc1CN + Cl: chlorination of the aromatic ring | -30.3 | -29.6
COC1CC(S)CO1 + ClCl ⇌ COC1CC(S)(Cl)CO1 + Cl: chlorination of a saturated carbon | -28.4 | -27.7